Calculated electron affinities of radicals (isolated molecules, 298.15 K, ±2 kJ/mol)

radical            anion               electron affinity (kJ/mol)
CO[C]1CC(SC)OC1=O  CO[C-]1CC(SC)OC1=O  145